Computed vibrations (isolated molecules, harmonic):

CC(C)(C)c1cc(O)oc1S(C)(=O)=O, C9H14O4S

Frequencies (harmonic, cm-1): 35, 84, 99, 136, 148, 186, 225, 238, 248, 265, 266, 274, 285, 300, 328, 337, 356, 374, 395, 430, 454, 523, 547, 571, 599, 683, 707, 734, 781, 798, 849, 954, 957, 971, 972, 979, 1027, 1041, 1062, 1066, 1141, 1155, 1202, 1213, 1250, 1260, 1275, 1340, 1352, 1386, 1400, 1403, 1432, 1460, 1461, 1463, 1486, 1498, 1501, 1511, 1519, 1531, 1561, 1687, 3031, 3032, 3036, 3058, 3100, 3103, 3112, 3116, 3146, 3153, 3163, 3175, 3291, 3821
Zero-point energy: 592.8 kJ/mol
Entropy at 298.15 K (vibrations below 60 cm^-1 counted as 60): 498.0 J/(mol K)
Rotational constants (GHz): 0.706, 0.632, 0.391

CC(C)c1cc(Br)oc1N, C7H10BrNO

Frequencies (harmonic, cm-1): 29, 81, 122, 138, 179, 215, 233, 260, 263, 276, 367, 407, 432, 540, 607, 618, 681, 738, 780, 816, 906, 928, 948, 971, 1045, 1056, 1120, 1142, 1178, 1210, 1243, 1322, 1337, 1380, 1403, 1421, 1443, 1492, 1497, 1509, 1516, 1579, 1636, 1706, 3015, 3031, 3034, 3104, 3110, 3118, 3121, 3263, 3542, 3645
Zero-point energy: 423.2 kJ/mol
Entropy at 298.15 K (vibrations below 60 cm^-1 counted as 60): 438.3 J/(mol K)
Rotational constants (GHz): 1.794, 0.458, 0.396

CC(C)c1cc(F)c(Cl)o1, C7H8ClFO

Frequencies (harmonic, cm-1): 40, 97, 138, 201, 217, 226, 259, 289, 298, 403, 424, 474, 583, 611, 636, 704, 750, 801, 892, 937, 973, 976, 1073, 1112, 1140, 1140, 1207, 1223, 1303, 1340, 1351, 1404, 1422, 1443, 1495, 1500, 1510, 1518, 1617, 1697, 3040, 3042, 3051, 3119, 3123, 3123, 3126, 3274
Zero-point energy: 360.8 kJ/mol
Entropy at 298.15 K (vibrations below 60 cm^-1 counted as 60): 412.3 J/(mol K)
Rotational constants (GHz): 1.908, 0.705, 0.578

CC(C)c1cc(N(C)C)c(C(C)C)o1, C12H21NO

Frequencies (harmonic, cm-1): 11, 36, 48, 77, 116, 121, 135, 172, 222, 227, 238, 245, 251, 260, 272, 286, 327, 342, 366, 396, 424, 452, 534, 581, 584, 630, 700, 733, 746, 813, 893, 904, 935, 936, 962, 973, 973, 984, 1065, 1071, 1091, 1096, 1121, 1140, 1141, 1154, 1185, 1194, 1196, 1234, 1241, 1269, 1309, 1346, 1350, 1353, 1386, 1399, 1402, 1416, 1420, 1434, 1440, 1469, 1490, 1494, 1496, 1498, 1499, 1502, 1505, 1508, 1509, 1517, 1519, 1522, 1624, 1688, 2957, 2960, 3019, 3033, 3034, 3036, 3037, 3060, 3076, 3078, 3108, 3110, 3113, 3115, 3116, 3119, 3121, 3127, 3128, 3131, 3255
Zero-point energy: 819.0 kJ/mol
Entropy at 298.15 K (vibrations below 60 cm^-1 counted as 60): 534.6 J/(mol K)
Rotational constants (GHz): 0.779, 0.521, 0.366